Isomers of C7H7N5O2S3 (computed, gas phase, 298.15 K, machine-learned potential, ±0.012 eV)

| isomer | relative enthalpy (eV) |
| --- | --- |
| C[C@](C#N)(c1nnsn1)[C@]1([N+](=O)[O-])CSCS1 | 0.084 |
| C[C@](C#N)(c1nnsn1)[C@@]1([N+](=O)[O-])CSCS1 | 0.000 |